**Reaction enthalpies from bond strengths (computed, isolated molecules, 298.15 K, bond dissociation enthalpies in kJ/mol, ±2 kJ/mol)**

COCC(=O)OCCl + CCl (chloromethane) → COCC(=O)OC + ClCCl (dichloromethane): ΔH 10.4 kJ/mol
  broken: O-C in COCC(=O)OCCl 361.3, C-Cl in CCl (chloromethane) 349.7
  formed: O-C in COCC(=O)OC 370.8, C-Cl in ClCCl (dichloromethane) 329.8